Computed positions (Å) and forces (eV/Å, ±0.009), distorted molecules. Atoms in the order of the SMILES, hydrogens last

C=C[C@@H](OC/C=C\SC)N(C)C

Energy above the relaxed shape: 0.443 eV

atom	x (Å)	y (Å)	z (Å)	Fx (eV/Å)	Fy (eV/Å)	Fz (eV/Å)
C1	2.757	-1.491	0.350	0.017	0.008	0.365
C2	2.158	-0.661	-0.447	-1.186	1.889	-3.124
C3	0.974	0.270	-0.162	2.845	-0.026	2.533
O4	0.771	0.193	1.318	0.583	0.208	-1.446
C5	-0.544	-0.078	1.638	-1.896	0.104	-0.180
C6	-0.981	-1.475	1.245	1.735	0.428	1.553
C7	-1.991	-1.793	0.475	-1.193	-0.755	-1.008
S8	-3.105	-0.649	-0.276	0.349	0.060	0.464
C9	-3.679	-1.647	-1.626	0.216	-1.044	0.298
N10	1.230	1.597	-0.585	0.161	0.873	-0.388
C11	0.055	2.462	-0.493	0.406	0.158	0.599
C12	2.379	2.273	0.039	0.547	-1.448	-0.443
H13	2.478	-1.516	1.352	-0.321	-0.307	1.573
H14	3.538	-2.082	-0.010	1.056	-0.850	-0.322
H15	2.479	-0.590	-1.519	-0.277	-0.109	0.992
H16	0.115	-0.076	-0.640	-1.552	-0.627	-0.761
H17	-0.622	0.062	2.719	-0.126	-0.109	-0.035
H18	-1.268	0.638	1.154	0.650	-0.366	0.421
H19	-0.378	-2.277	1.684	-0.223	0.186	-0.249
H20	-2.192	-2.856	0.287	-0.097	0.482	-0.044
H21	-4.390	-1.073	-2.143	-0.894	0.871	-0.729
H22	-4.198	-2.542	-1.287	0.127	-0.031	0.165
H23	-2.897	-1.928	-2.312	0.334	-0.011	-0.110
H24	-0.183	2.666	0.572	-0.061	0.060	-0.383
H25	0.275	3.424	-0.982	-0.182	-0.436	0.087
H26	-0.796	1.973	-0.951	-0.162	0.038	-0.176
H27	2.233	2.407	1.106	-0.113	0.286	0.255
H28	2.577	3.214	-0.468	-0.182	0.052	0.059
H29	3.279	1.630	-0.080	-0.558	0.417	0.033

CO/C(O)=C\C(=O)CC=O

Energy above the relaxed shape: 0.251 eV

atom	x (Å)	y (Å)	z (Å)	Fx (eV/Å)	Fy (eV/Å)	Fz (eV/Å)
C1	-2.213	-0.334	-0.813	0.201	1.629	0.011
O2	-0.897	-0.680	-0.412	0.399	-0.365	1.633
C3	-0.637	-0.651	0.918	-0.426	0.282	-1.388
O4	-1.741	-0.830	1.684	0.580	-0.013	-0.879
C5	0.612	-0.420	1.385	-1.254	-0.763	2.729
C6	1.799	-0.124	0.690	0.448	0.795	-2.413
O7	2.850	0.118	1.228	1.026	-0.014	1.335
C8	1.776	0.085	-0.827	-1.254	0.896	0.686
C9	1.123	1.440	-1.139	0.105	-1.417	-0.504
O10	0.224	1.583	-1.928	-0.247	0.093	-0.077
H11	-2.146	-0.252	-1.878	-0.064	-0.012	-0.511
H12	-2.482	0.664	-0.407	0.092	-0.621	-0.184
H13	-2.930	-1.055	-0.527	-0.633	-0.763	0.358
H14	-1.477	-0.751	2.594	0.105	0.039	0.574
H15	0.736	-0.481	2.496	-0.126	0.053	-1.095
H16	1.244	-0.679	-1.335	-0.403	-0.572	-0.563
H17	2.787	0.146	-1.133	1.068	-0.013	-0.292
H18	1.555	2.287	-0.643	0.382	0.764	0.580

CP(C)CC(=O)NO

Energy above the relaxed shape: 4.654 eV

atom	x (Å)	y (Å)	z (Å)	Fx (eV/Å)	Fy (eV/Å)	Fz (eV/Å)
C1	0.675	-1.067	-1.354	0.159	3.648	-0.377
P2	0.287	-1.617	0.313	0.148	-3.827	-1.388
C3	-1.570	-1.870	0.135	3.714	13.472	9.188
C4	0.484	-0.144	1.150	2.025	4.564	4.120
C5	-0.026	1.139	0.435	2.168	-2.248	2.706
O6	-1.200	1.382	0.294	-0.109	0.620	-0.846
N7	1.037	1.913	0.056	-12.250	0.253	-6.764
O8	0.441	3.183	-0.444	12.813	2.106	0.738
H9	-0.023	-0.323	-1.900	1.002	-0.084	1.587
H10	1.734	-0.795	-1.560	-0.760	-0.013	0.480
H11	0.453	-1.789	-2.004	-0.397	-3.836	-2.295
H12	-1.769	-2.552	-0.388	-3.009	-9.386	-8.097
H13	-1.807	-0.702	-0.118	-0.557	-3.235	0.039
H14	-1.925	-2.051	1.182	0.106	0.166	-0.913
H15	0.045	-0.193	2.212	0.071	0.086	-1.611
H16	1.657	0.127	1.518	-2.756	-1.202	-1.448
H17	1.780	2.099	0.448	9.153	1.875	5.347
H18	-0.351	2.954	-0.472	-11.520	-2.958	-0.464